Conformers (computed, isolated molecules, atoms numbered as in the SMILES, hydrogens last, machine-learned potential, ±0.4 kJ/mol)

NCS[C@@H]1C[C@@H](CBr)[C@H](Cl)C1:

conformer	shape	relative energy (kJ/mol)
1	H12-N1-C2-S3 -65°; N1-C2-S3-C4 73°; C2-S3-C4-C5 -79°; C5-C6-C7-Br8 58°	0.00
2	H12-N1-C2-S3 68°; N1-C2-S3-C4 -69°; C2-S3-C4-C5 -71°; C5-C6-C7-Br8 -64°	1.39
3	H12-N1-C2-S3 62°; N1-C2-S3-C4 171°; C2-S3-C4-C5 -174°; C5-C6-C7-Br8 59°	2.43
4	H12-N1-C2-S3 62°; N1-C2-S3-C4 176°; C2-S3-C4-C5 -175°; C5-C6-C7-Br8 60°	2.67
5	H12-N1-C2-S3 -61°; N1-C2-S3-C4 -178°; C2-S3-C4-C5 -66°; C5-C6-C7-Br8 60°	2.69

NCS[C@@H]1C[C@H](CBr)[C@@H](Cl)C1:

conformer	shape	relative energy (kJ/mol)
1	H12-N1-C2-S3 52°; N1-C2-S3-C4 69°; C2-S3-C4-C5 -172°; C5-C6-C7-Br8 64°	0.00
2	H12-N1-C2-S3 64°; N1-C2-S3-C4 64°; C2-S3-C4-C5 -167°; C5-C6-C7-Br8 -61°	0.87
3	H12-N1-C2-S3 52°; N1-C2-S3-C4 65°; C2-S3-C4-C5 -174°; C5-C6-C7-Br8 176°	1.49
4	H12-N1-C2-S3 65°; N1-C2-S3-C4 -68°; C2-S3-C4-C5 -73°; C5-C6-C7-Br8 -63°	1.70
5	H12-N1-C2-S3 61°; N1-C2-S3-C4 179°; C2-S3-C4-C5 -169°; C5-C6-C7-Br8 -60°	3.33